Reaction enthalpies from bond strengths (computed, isolated molecules, 298.15 K, bond dissociation enthalpies in kJ/mol, from a machine-learned potential, ±3 kJ/mol)

FC(F)(F)c1cnc(-c2ccccc2)cn1 + ammonia, N → NC(F)(F)F + c1ccc(-c2cnccn2)cc1; broken C-C in FC(F)(F)c1cnc(-c2ccccc2)cn1 434.9, N-H in ammonia, N 448.6; formed C-N in NC(F)(F)F 436.3, C-H in c1ccc(-c2cnccn2)cc1 452.0; ΔH 883.5 - 888.3 = -4.8 kJ/mol

NC(=O)N1CCC(c2ccccc2)CC1 + hydrogen peroxide, OO → ON1CCC(c2ccccc2)CC1 + NC(=O)O; broken N-C in NC(=O)N1CCC(c2ccccc2)CC1 375.5, O-O in hydrogen peroxide, OO 209.5; formed N-O in ON1CCC(c2ccccc2)CC1 266.3, C-O in NC(=O)O 457.1; ΔH 585.0 - 723.4 = -138.4 kJ/mol